Calculated geometry (gas phase, Å, at the energy minimum)

21
C8H11BrO
C -0.1510 -0.3808 1.3171
C 2.2064 0.5198 -2.9041
C -2.2194 -1.1915 2.4405
Br 3.6591 0.8870 -5.3067
H 1.6376 -0.8143 -0.6497
C 1.2178 0.8264 -1.8936
H -3.7866 -1.5420 3.5437
O -3.1015 -0.8736 3.5068
C 2.3797 1.2803 -3.9897
C -1.1745 -0.0939 2.3666
H 2.8205 -0.3616 -2.7635
C 1.0257 0.0704 -0.7952
H 1.8063 2.1711 -4.1961
H 0.6083 1.7116 -2.0419
H -0.5692 1.2548 0.0731
H -1.7322 -2.1559 2.6143
H -1.6700 0.8557 2.1638
H 0.4640 -1.2660 1.4550
C 0.0391 0.3675 0.2204
H -2.7581 -1.2500 1.4907
H -0.7023 -0.0151 3.3483

Structure: OCC/C=C/C=C/C=C/Br

21
C8H11BrO
H -2.2470 2.7528 -3.2164
H 0.5730 -1.7698 2.0428
O -1.5196 2.1405 -3.1023
C 0.0842 -0.4265 -0.2429
H 0.3376 1.3382 -1.3475
C 1.9884 -1.0389 4.2847
C 1.0089 -0.7784 2.0132
H 2.2042 0.6474 3.1234
H -2.6395 0.4753 -3.6349
H -0.3488 -1.4221 -0.2164
Br 1.3287 -2.7769 4.5867
C -2.0504 0.8572 -2.7969
H -2.6930 0.9055 -1.9136
C -0.8789 -0.0702 -2.5288
C 0.8340 -0.0079 0.9211
H -1.2536 -1.0868 -2.3989
C 1.7649 -0.3436 3.1634
H 2.5668 -0.6618 5.1114
C -0.0923 0.3426 -1.3277
H -0.2402 -0.0615 -3.4154
H 1.2725 0.9849 0.8952

Structure: OCC/C=C/C=C/C=C\Br

21
C8H11BrO
H 2.2562 -1.1363 -0.4816
C -1.5005 0.3849 -0.2911
H -2.0403 3.5917 -1.3838
C 3.3355 -2.5802 0.4920
C -0.1257 -1.2714 0.8878
C 1.0040 -1.9817 1.0957
H 1.0147 -2.7053 1.8997
C -1.8302 2.8268 -0.6395
H 0.4757 -0.0374 -0.8161
H -0.3408 2.4807 0.5484
C 2.2188 -1.8629 0.3203
Br 3.5440 -3.9104 1.8065
O -0.6109 3.2014 -0.0272
C -1.7400 1.4562 -1.3044
H -0.9687 -1.4634 1.5414
H -2.3181 0.1593 0.3887
C -0.3365 -0.2667 -0.1357
H -2.6745 1.2678 -1.8380
H 4.2154 -2.4554 -0.1171
H -0.9300 1.4715 -2.0347
H -2.6481 2.8311 0.0889

Structure: OCC/C=C/C=C\C=C/Br